# Conformers (computed, gas phase, atoms numbered as in the SMILES, hydrogens last, ±0.4 kJ/mol)

## NCC/C(O)=C/C=O

{"conformer": "1", "shape": "H9-N1-C2-C3 -175°; N1-C2-C3-C4 -66°; C2-C3-C4-O5 -67°; C3-C4-O5-H15 179°; C4-C6-C7-O8 0°; hydrogen bond O5-H···O8 1.66 Å", "delta_e_kj_per_mol": 0.00}
{"conformer": "2", "shape": "H9-N1-C2-C3 -180°; N1-C2-C3-C4 78°; C2-C3-C4-O5 -62°; C3-C4-O5-H15 179°; C4-C6-C7-O8 0°; hydrogen bond O5-H···O8 1.65 Å", "delta_e_kj_per_mol": 3.16}
{"conformer": "3", "shape": "H9-N1-C2-C3 70°; N1-C2-C3-C4 180°; C2-C3-C4-O5 -61°; C3-C4-O5-H15 179°; C4-C6-C7-O8 0°; hydrogen bond O5-H···O8 1.66 Å", "delta_e_kj_per_mol": 3.65}
{"conformer": "4", "shape": "H9-N1-C2-C3 53°; N1-C2-C3-C4 -66°; C2-C3-C4-O5 164°; C3-C4-O5-H15 178°; C4-C6-C7-O8 0°; hydrogen bond O5-H···O8 1.65 Å", "delta_e_kj_per_mol": 5.10}
{"conformer": "5", "shape": "H9-N1-C2-C3 176°; N1-C2-C3-C4 -179°; C2-C3-C4-O5 -173°; C3-C4-O5-H15 -179°; C4-C6-C7-O8 0°; hydrogen bond O5-H···O8 1.66 Å", "delta_e_kj_per_mol": 5.95}

17
NCC/C(O)=C/C=O conformer 1, 0.00 kJ/mol
N -1.30 1.70 0.63
C -1.75 0.32 0.79
C -0.57 -0.60 1.06
C 0.35 -0.68 -0.11
O -0.19 -1.27 -1.17
C 1.61 -0.16 -0.14
C 2.40 -0.26 -1.33
O 2.02 -0.79 -2.37
H -2.09 2.32 0.52
H -0.74 1.79 -0.21
H -2.30 -0.07 -0.08
H -2.42 0.28 1.64
H -0.02 -0.23 1.93
H -0.93 -1.60 1.28
H 0.50 -1.25 -1.88
H 2.01 0.33 0.73
H 3.41 0.17 -1.30

17
NCC/C(O)=C/C=O conformer 2, 3.16 kJ/mol
N 0.69 2.32 -0.91
C 0.82 1.68 0.39
C -0.44 0.88 0.73
C -0.48 -0.44 0.03
O -0.51 -0.36 -1.29
C -0.48 -1.64 0.68
C -0.51 -2.86 -0.07
O -0.54 -2.91 -1.31
H 1.53 2.84 -1.13
H 0.58 1.61 -1.63
H 1.70 1.03 0.49
H 0.92 2.47 1.14
H -0.48 0.70 1.81
H -1.31 1.47 0.44
H -0.53 -1.30 -1.62
H -0.46 -1.68 1.75
H -0.51 -3.80 0.49

17
NCC/C(O)=C/C=O conformer 3, 3.65 kJ/mol
N -0.88 -0.52 -2.85
C -0.03 -0.10 -1.74
C -0.60 -0.64 -0.43
C 0.23 -0.24 0.74
O 1.48 -0.69 0.69
C -0.22 0.54 1.77
C 0.67 0.90 2.84
O 1.85 0.54 2.91
H -1.77 -0.04 -2.81
H -0.45 -0.28 -3.73
H 0.96 -0.52 -1.89
H 0.08 0.99 -1.66
H -1.62 -0.28 -0.28
H -0.63 -1.73 -0.49
H 1.93 -0.34 1.51
H -1.24 0.89 1.78
H 0.26 1.53 3.64

17
NCC/C(O)=C/C=O conformer 4, 5.10 kJ/mol
N 0.97 -1.49 1.54
C -0.10 -1.77 0.59
C 0.03 -1.11 -0.78
C -0.06 0.38 -0.78
O 0.39 0.93 -1.90
C -0.58 1.14 0.23
C -0.65 2.57 0.09
O -0.26 3.19 -0.90
H 1.10 -0.49 1.64
H 1.85 -1.86 1.20
H -0.14 -2.85 0.45
H -1.05 -1.50 1.05
H -0.75 -1.48 -1.45
H 0.99 -1.38 -1.24
H 0.25 1.91 -1.81
H -0.95 0.68 1.13
H -1.07 3.13 0.94

## NCC/C(O)=C/CCl

{"conformer": "1", "shape": "H9-N1-C2-C3 -75°; N1-C2-C3-C4 -68°; C2-C3-C4-O5 52°; C3-C4-O5-H15 -15°; C4-C6-C7-Cl8 -112°; hydrogen bond O5-H···N1 1.85 Å", "delta_e_kj_per_mol": 0.00}
{"conformer": "2", "shape": "H9-N1-C2-C3 -167°; N1-C2-C3-C4 67°; C2-C3-C4-O5 -50°; C3-C4-O5-H15 14°; C4-C6-C7-Cl8 -107°; hydrogen bond O5-H···N1 1.84 Å", "delta_e_kj_per_mol": 0.77}
{"conformer": "3", "shape": "H9-N1-C2-C3 63°; N1-C2-C3-C4 -66°; C2-C3-C4-O5 -68°; C3-C4-O5-H15 160°; C4-C6-C7-Cl8 64°", "delta_e_kj_per_mol": 14.41}

18
NCC/C(O)=C/CCl conformer 1, 0.00 kJ/mol
N -0.03 -0.01 2.53
C 1.13 -0.06 1.62
C 0.85 0.81 0.39
C -0.24 0.24 -0.47
O -1.41 -0.06 0.16
C -0.11 0.05 -1.79
C -1.18 -0.52 -2.63
Cl -0.73 -2.16 -3.24
H -0.06 0.87 3.02
H 0.03 -0.74 3.23
H 1.26 -1.09 1.31
H 2.05 0.27 2.10
H 0.56 1.81 0.73
H 1.75 0.91 -0.20
H -1.23 -0.07 1.12
H 0.83 0.31 -2.26
H -1.37 0.07 -3.53
H -2.10 -0.64 -2.07

18
NCC/C(O)=C/CCl conformer 2, 0.77 kJ/mol
N 1.46 1.30 -1.62
C 0.49 0.25 -1.94
C 0.44 -0.77 -0.81
C -0.10 -0.21 0.47
O 0.44 0.96 0.90
C -1.06 -0.81 1.18
C -1.58 -0.26 2.46
Cl -0.98 -1.22 3.88
H 1.37 2.09 -2.25
H 2.41 0.95 -1.73
H 0.71 -0.25 -2.89
H -0.49 0.73 -2.04
H 1.46 -1.14 -0.63
H -0.16 -1.63 -1.10
H 0.96 1.33 0.15
H -1.45 -1.76 0.83
H -2.66 -0.31 2.52
H -1.24 0.75 2.62

18
NCC/C(O)=C/CCl conformer 3, 14.41 kJ/mol
N -1.54 -1.74 -0.17
C -2.04 -0.45 0.31
C -1.27 0.68 -0.37
C 0.16 0.70 0.03
O 0.32 1.05 1.33
C 1.19 0.38 -0.78
C 2.61 0.46 -0.35
Cl 3.00 -0.70 1.00
H -0.57 -1.85 0.09
H -2.05 -2.49 0.27
H -1.96 -0.32 1.39
H -3.09 -0.37 0.04
H -1.35 0.57 -1.45
H -1.72 1.64 -0.09
H 1.19 0.76 1.64
H 0.96 0.05 -1.78
H 2.87 1.43 0.06
H 3.29 0.21 -1.15

## NCC/C(O)=C\CCl

{"conformer": "1", "shape": "H9-N1-C2-C3 -166°; N1-C2-C3-C4 68°; C2-C3-C4-O5 -51°; C3-C4-O5-H15 13°; C4-C6-C7-Cl8 -87°; hydrogen bond O5-H···N1 1.84 Å", "delta_e_kj_per_mol": 0.00}
{"conformer": "2", "shape": "H9-N1-C2-C3 77°; N1-C2-C3-C4 67°; C2-C3-C4-O5 -54°; C3-C4-O5-H15 17°; C4-C6-C7-Cl8 -84°; hydrogen bond O5-H···N1 1.85 Å", "delta_e_kj_per_mol": 0.08}
{"conformer": "3", "shape": "H9-N1-C2-C3 168°; N1-C2-C3-C4 -68°; C2-C3-C4-O5 49°; C3-C4-O5-H15 -12°; C4-C6-C7-Cl8 -90°; hydrogen bond O5-H···N1 1.85 Å", "delta_e_kj_per_mol": 1.70}
{"conformer": "4", "shape": "H9-N1-C2-C3 -173°; N1-C2-C3-C4 -65°; C2-C3-C4-O5 -78°; C3-C4-O5-H15 179°; C4-C6-C7-Cl8 102°", "delta_e_kj_per_mol": 12.53}

18
NCC/C(O)=C\CCl conformer 1, 0.00 kJ/mol
N -1.73 -1.50 -1.19
C -0.62 -0.58 -1.51
C -0.48 0.46 -0.40
C -0.01 -0.14 0.89
O -0.70 -1.23 1.33
C 1.02 0.32 1.62
C 1.81 1.52 1.27
Cl 3.18 1.15 0.13
H -1.70 -2.32 -1.78
H -2.62 -1.05 -1.35
H -0.76 -0.08 -2.47
H 0.29 -1.17 -1.57
H 0.21 1.23 -0.73
H -1.46 0.94 -0.25
H -1.25 -1.54 0.59
H 1.30 -0.24 2.51
H 1.23 2.28 0.76
H 2.28 1.96 2.14

18
NCC/C(O)=C\CCl conformer 2, 0.08 kJ/mol
N 2.14 -0.99 -1.01
C 0.68 -1.04 -1.17
C -0.01 -0.79 0.17
C 0.20 0.62 0.66
O 1.49 1.02 0.74
C -0.78 1.47 0.99
C -2.22 1.13 0.96
Cl -2.95 1.31 -0.69
H 2.48 -1.84 -0.58
H 2.60 -0.90 -1.90
H 0.39 -0.26 -1.87
H 0.34 -2.00 -1.58
H -1.07 -0.99 0.06
H 0.39 -1.49 0.91
H 2.03 0.40 0.21
H -0.50 2.48 1.26
H -2.42 0.10 1.25
H -2.80 1.79 1.60

18
NCC/C(O)=C\CCl conformer 3, 1.70 kJ/mol
N 0.45 2.06 -1.53
C -0.58 1.59 -0.60
C 0.03 0.61 0.40
C 0.47 -0.68 -0.23
O 1.23 -0.56 -1.35
C 0.21 -1.91 0.25
C -0.59 -2.18 1.46
Cl 0.43 -2.24 2.97
H 0.04 2.56 -2.31
H 1.08 2.71 -1.06
H -1.06 2.41 -0.05
H -1.35 1.09 -1.18
H 0.90 1.08 0.86
H -0.68 0.41 1.20
H 1.18 0.37 -1.64
H 0.64 -2.75 -0.27
H -1.34 -1.43 1.67
H -1.07 -3.15 1.41

18
NCC/C(O)=C\CCl conformer 4, 12.53 kJ/mol
N 0.79 1.86 -0.00
C -0.34 1.62 0.89
C -0.51 0.12 1.12
C -0.88 -0.60 -0.13
O -2.21 -0.43 -0.40
C -0.07 -1.30 -0.93
C 1.38 -1.49 -0.68
Cl 1.74 -3.13 -0.00
H 0.98 2.85 -0.07
H 0.57 1.54 -0.94
H -1.28 2.04 0.52
H -0.12 2.10 1.85
H 0.42 -0.28 1.53
H -1.30 -0.04 1.85
H -2.42 -0.88 -1.22
H -0.49 -1.80 -1.80
H 1.95 -1.43 -1.61
H 1.78 -0.76 0.02

## NCC/C(O)=C/Oc1ccccc1

{"conformer": "1", "shape": "H14-N1-C2-C3 179°; N1-C2-C3-C4 63°; C2-C3-C4-O5 64°; C3-C4-O5-H20 -180°; C4-C6-O7-C8 -134°", "delta_e_kj_per_mol": 0.00}
{"conformer": "2", "shape": "H14-N1-C2-C3 -58°; N1-C2-C3-C4 -61°; C2-C3-C4-O5 -62°; C3-C4-O5-H20 -179°; C4-C6-O7-C8 132°", "delta_e_kj_per_mol": 1.77}
{"conformer": "3", "shape": "H14-N1-C2-C3 -56°; N1-C2-C3-C4 -60°; C2-C3-C4-O5 -58°; C3-C4-O5-H20 -179°; C4-C6-O7-C8 135°", "delta_e_kj_per_mol": 1.90}
{"conformer": "4", "shape": "H14-N1-C2-C3 174°; N1-C2-C3-C4 178°; C2-C3-C4-O5 -66°; C3-C4-O5-H20 178°; C4-C6-O7-C8 -133°", "delta_e_kj_per_mol": 5.18}
{"conformer": "5", "shape": "H14-N1-C2-C3 59°; N1-C2-C3-C4 65°; C2-C3-C4-O5 178°; C3-C4-O5-H20 -180°; C4-C6-O7-C8 134°", "delta_e_kj_per_mol": 7.43}

## NCC/C(O)=C/c1ccccc1

{"conformer": "1", "shape": "H13-N1-C2-C3 -167°; N1-C2-C3-C4 68°; C2-C3-C4-O5 -51°; C3-C4-O5-H19 13°; C4-C6-C7-C8 -3°; hydrogen bond O5-H···N1 1.84 Å", "delta_e_kj_per_mol": 0.00}
{"conformer": "2", "shape": "H13-N1-C2-C3 178°; N1-C2-C3-C4 -65°; C2-C3-C4-O5 -68°; C3-C4-O5-H19 173°; C4-C6-C7-C8 -43°", "delta_e_kj_per_mol": 14.09}

## Nc1ccc(/C=C(\O)COc2ccccc2)cc1

{"conformer": "1", "shape": "H19-N1-C2-C3 156°; C4-C5-C6-C7 2°; C6-C7-O8-H24 167°; C6-C7-C9-O10 -145°; C7-C9-O10-C11 78°", "delta_e_kj_per_mol": 0.00}
{"conformer": "2", "shape": "H19-N1-C2-C3 155°; C4-C5-C6-C7 2°; C6-C7-O8-H24 162°; C6-C7-C9-O10 -138°; C7-C9-O10-C11 -174°", "delta_e_kj_per_mol": 1.43}
{"conformer": "3", "shape": "H19-N1-C2-C3 -157°; C4-C5-C6-C7 45°; C6-C7-O8-H24 3°; C6-C7-C9-O10 -8°; C7-C9-O10-C11 -80°", "delta_e_kj_per_mol": 3.54}